**Geometry (computed, isolated molecules, Å, at the energy minimum)**

28
C8H14N4OS
N -2.875 1.357 -1.196
C -0.162 0.618 2.139
H 1.590 -2.871 0.680
C 0.390 -1.116 0.178
C 0.367 -0.724 1.674
C 1.897 -0.951 1.704
H -0.130 -1.524 2.223
H 2.491 -1.729 -0.341
H -0.232 -0.833 -2.312
C -2.623 1.018 0.940
C 1.737 -1.820 0.437
H 1.586 1.627 -2.454
H 0.110 1.423 1.457
H -1.000 0.864 -0.445
H 1.533 -0.867 -2.189
C 0.723 1.047 -2.774
N -3.902 1.265 0.732
H 2.435 -0.030 1.486
S -1.940 0.691 2.502
N -1.976 1.077 -0.230
C 0.647 -0.253 -2.014
H 0.292 0.854 3.103
H 0.815 0.847 -3.840
O 0.549 0.049 -0.620
H -0.442 -1.711 -0.207
H 2.314 -1.415 2.594
H -0.179 1.639 -2.621
N -4.015 1.468 -0.607
SMILES: CCO[C@H]1CC[C@H]1CSc1nnn[nH]1